Conformers of CC[C@@H](CCc1ccccc1)C(=O)[C@H]1C[C@@H](C)CCS[C@@H]1C=O (calculated, gas phase, atoms numbered as in the SMILES, hydrogens last, ±0.1 kcal/mol)

conformer: shape | energy above the lowest (kcal/mol)
- 1: C1-C2-C3-C4 -62°; C2-C3-C4-C5 -152°; C3-C4-C5-C6 -144°; C4-C5-C6-C7 -47°; C2-C3-C12-O13 45° | 0.00
- 2: C1-C2-C3-C4 62°; C2-C3-C4-C5 -106°; C3-C4-C5-C6 -70°; C4-C5-C6-C7 98°; C2-C3-C12-O13 -17° | 0.61
- 3: C1-C2-C3-C4 93°; C2-C3-C4-C5 -73°; C3-C4-C5-C6 -61°; C4-C5-C6-C7 122°; C2-C3-C12-O13 -130° | 3.23
- 4: C1-C2-C3-C4 177°; C2-C3-C4-C5 -166°; C3-C4-C5-C6 55°; C4-C5-C6-C7 53°; C2-C3-C12-O13 -43° | 3.97
- 5: C1-C2-C3-C4 56°; C2-C3-C4-C5 50°; C3-C4-C5-C6 -176°; C4-C5-C6-C7 93°; C2-C3-C12-O13 134° | 4.55